Electron affinities of radicals, computed (isolated molecules, 298.15 K, from a machine-learned potential, ±0.02 eV)

radical: anion; electron affinity (eV)
- [NH]CCC=CC(=O)CO: [NH-]CCC=CC(=O)CO; 1.393
- NCCC=CC(=O)[CH]O: NCCC=CC(=O)[CH-]O; 1.874
- NCCC=CC(=O)C[O]: NCCC=CC(=O)C[O-]; 2.485
- NCCC=CC(=O)[CH]S: NCCC=CC(=O)[CH-]S; 1.952
- NCCC=CC(=O)C[S]: NCCC=CC(=O)C[S-]; 2.673
- O=C([CH]S)C=CCBr: O=C(C=CCBr)[CH-]S; 2.064
- O=C(C=CCBr)C[S]: O=C(C=CCBr)C[S-]; 2.775
- [O]CCC=CC(=O)CO: O=C(C=CCC[O-])CO; 2.516
- O=C([CH]O)C=CCCO: O=C(C=CCCO)[CH-]O; 2.140
- [O]CC(=O)C=CCCO: O=C(C=CCCO)C[O-]; 2.487
- O=C(C=CC[S])CCO: O=C(C=CC[S-])CCO; 2.726
- O=C([CH]CO)C=CCS: O=C(C=CCS)[CH-]CO; 2.597
- [O]CCC(=O)C=CCS: O=C(C=CCS)CC[O-]; 2.468
- O=C(C=CC[S])CCl: O=C(C=CC[S-])CCl; 2.733
- O=C([CH]Cl)C=CCS: O=C(C=CCS)[CH-]Cl; 2.389
- O=C(C=CC[S])CO: O=C(C=CC[S-])CO; 2.761
- O=C([CH]O)C=CCS: O=C(C=CCS)[CH-]O; 2.004
- [O]CC(=O)C=CCS: O=C(C=CCS)C[O-]; 2.498
- O=C[CH]C(=O)C=CCO: O=C[CH-]C(=O)C=CCO; 3.347
- [O]CC=CC(=O)CC=O: O=CCC(=O)C=CC[O-]; 2.636
- O=C[CH]C(=O)C=CCS: O=C[CH-]C(=O)C=CCS; 3.215
- O=CCC(=O)C=CC[S]: O=CCC(=O)C=CC[S-]; 2.781
- O=C[CH]C=CC(=O)CS: O=C[CH-]C=CC(=O)CS; 2.879
- O=CCC=CC(=O)[CH]S: O=CCC=CC(=O)[CH-]S; 2.136
- O=CCC=CC(=O)C[S]: O=CCC=CC(=O)C[S-]; 2.746
- [C]#CCC(=O)C=CO: [C-]#CCC(=O)C=CO; 3.343
- C#C[CH]C(=O)C=CO: C#C[CH-]C(=O)C=CO; 2.488
- C#CCC(=O)C=C[O]: C#CCC(=O)C=C[O-]; 3.063
- [C]#CCC(O)=CC(C)=O: [C-]#CCC(O)=CC(C)=O; 3.425
- C#CCC([O])=CC(C)=O: C#CCC([O-])=CC(C)=O; 2.981